Tautomers (computed, gas phase, 298.15 K, machine-learned potential, ±1.5 kJ/mol)

{"tautomer_a": "NC1CCC(=O)CC1", "tautomer_b": "NC1CC=C(O)CC1", "delta_h_a_to_b_kj_per_mol": 40, "delta_g_a_to_b_kj_per_mol": 40}